## Bonds broken and formed, computed (isolated molecules, 298.15 K, bond dissociation enthalpies in kcal/mol, from a machine-learned potential, ±0.6 kcal/mol)

Cc1c[nH]c2cc(CO)ccc12 + S → Cc1c[nH]c2cc(S)ccc12 + CO: ΔH 6.4 kcal/mol
  broken: C-C in Cc1c[nH]c2cc(CO)ccc12 99.3, S-H in S 90.9
  formed: C-S in Cc1c[nH]c2cc(S)ccc12 87.8, C-H in CO 96.0

Cc1c[nH]c2cc(F)ccc12 + S → CS + Fc1ccc2cc[nH]c2c1: ΔH 7.2 kcal/mol
  broken: C-C in Cc1c[nH]c2cc(F)ccc12 110.7, S-H in S 90.9
  formed: C-S in CS 74.4, C-H in Fc1ccc2cc[nH]c2c1 120.0